## Conformers of CC(C)(C[Si](C)(C)C)c1[nH]nnc1C(F)(F)OCN(N)C(C)(C)C, computed (gas phase, atoms numbered as in the SMILES, hydrogens last, machine-learned potential, ±0.004 eV)

conformer	shape	relative energy (eV)
1	C1-C2-C4-Si5 167°; C2-C4-Si5-C6 55°; C1-C2-C9-N10 135°; N12-C13-C14-F15 137°; C13-C14-O17-C18 -76°	0.000
2	C1-C2-C4-Si5 -46°; C2-C4-Si5-C6 -48°; C1-C2-C9-N10 134°; N12-C13-C14-F15 142°; C13-C14-O17-C18 62°	0.060
3	C1-C2-C4-Si5 -75°; C2-C4-Si5-C6 48°; C1-C2-C9-N10 -14°; N12-C13-C14-F15 99°; C13-C14-O17-C18 175°	0.073
4	C1-C2-C4-Si5 52°; C2-C4-Si5-C6 -79°; C1-C2-C9-N10 104°; N12-C13-C14-F15 103°; C13-C14-O17-C18 -175°	0.098
5	C1-C2-C4-Si5 -69°; C2-C4-Si5-C6 161°; C1-C2-C9-N10 124°; N12-C13-C14-F15 168°; C13-C14-O17-C18 36°	0.196